Computed enthalpies of homolysis (gas phase, 298.15 K, some bonds left out, machine-learned potential, ±2 kJ/mol)

**CS(=O)(=O)C1CCN(S(C)(=O)=O)CC1**

{"bond": "C-S", "radicals_formed": "methyl radical, [CH3] + CS(=O)(=O)N1CCC([S](=O)=O)CC1", "enthalpy_of_homolysis_kj_per_mol": 300.0}
{"bond": "C-S", "radicals_formed": "C[S](=O)=O + CS(=O)(=O)N1CC[CH]CC1", "enthalpy_of_homolysis_kj_per_mol": 298.2}
{"bond": "N-S", "radicals_formed": "CS(=O)(=O)C1CC[N]CC1 + C[S](=O)=O", "enthalpy_of_homolysis_kj_per_mol": 303.7}
{"bond": "C-S", "radicals_formed": "CS(=O)(=O)C1CCN([S](=O)=O)CC1 + methyl radical, [CH3]", "enthalpy_of_homolysis_kj_per_mol": 310.6}
{"bond": "C-H", "radicals_formed": "[CH2]S(=O)(=O)C1CCN(S(C)(=O)=O)CC1 + hydrogen atom, [H]", "enthalpy_of_homolysis_kj_per_mol": 437.2}
{"bond": "C-H", "radicals_formed": "CS(=O)(=O)[C]1CCN(S(C)(=O)=O)CC1 + hydrogen atom, [H]", "enthalpy_of_homolysis_kj_per_mol": 407.4}
{"bond": "C-H", "radicals_formed": "CS(=O)(=O)C1[CH]CN(S(C)(=O)=O)CC1 + hydrogen atom, [H]", "enthalpy_of_homolysis_kj_per_mol": 414.2}
{"bond": "C-H", "radicals_formed": "CS(=O)(=O)C1C[CH]N(S(C)(=O)=O)CC1 + hydrogen atom, [H]", "enthalpy_of_homolysis_kj_per_mol": 397.3}
{"bond": "C-H", "radicals_formed": "[CH2]S(=O)(=O)N1CCC(S(C)(=O)=O)CC1 + hydrogen atom, [H]", "enthalpy_of_homolysis_kj_per_mol": 433.2}

**NC(=O)NF**

{"bond": "C-N", "radicals_formed": "N[C]=O + [NH]F", "enthalpy_of_homolysis_kj_per_mol": 317.2}
{"bond": "F-N", "radicals_formed": "[NH]C(N)=O + fluorine atom, [F]", "enthalpy_of_homolysis_kj_per_mol": 278.3}
{"bond": "N-H", "radicals_formed": "[NH]C(=O)NF + hydrogen atom, [H]", "enthalpy_of_homolysis_kj_per_mol": 459.3}
{"bond": "N-H", "radicals_formed": "NC(=O)[N]F + hydrogen atom, [H]", "enthalpy_of_homolysis_kj_per_mol": 371.3}

**CCCNS(=O)(=O)c1cccc(SC)c1**

{"bond": "C-C", "radicals_formed": "methyl radical, [CH3] + [CH2]CNS(=O)(=O)c1cccc(SC)c1", "enthalpy_of_homolysis_kj_per_mol": 377.6}
{"bond": "C-C", "radicals_formed": "ethyl radical, [CH2]C + [CH2]NS(=O)(=O)c1cccc(SC)c1", "enthalpy_of_homolysis_kj_per_mol": 355.1}
{"bond": "C-N", "radicals_formed": "[CH2]CC + CSc1cccc(S([NH])(=O)=O)c1", "enthalpy_of_homolysis_kj_per_mol": 376.9}
{"bond": "N-S", "radicals_formed": "CCC[NH] + CSc1cccc([S](=O)=O)c1", "enthalpy_of_homolysis_kj_per_mol": 311.6}
{"bond": "C-S", "radicals_formed": "CCCN[S](=O)=O + CSc1c[c]ccc1", "enthalpy_of_homolysis_kj_per_mol": 357.3}
{"bond": "C-S", "radicals_formed": "CCCNS(=O)(=O)c1c[c]ccc1 + C[S]", "enthalpy_of_homolysis_kj_per_mol": 364.9}
{"bond": "C-S", "radicals_formed": "CCCNS(=O)(=O)c1cccc([S])c1 + methyl radical, [CH3]", "enthalpy_of_homolysis_kj_per_mol": 289.2}
{"bond": "C-H", "radicals_formed": "[CH2]CCNS(=O)(=O)c1cccc(SC)c1 + hydrogen atom, [H]", "enthalpy_of_homolysis_kj_per_mol": 425.4}
{"bond": "C-H", "radicals_formed": "C[CH]CNS(=O)(=O)c1cccc(SC)c1 + hydrogen atom, [H]", "enthalpy_of_homolysis_kj_per_mol": 415.2}
{"bond": "C-H", "radicals_formed": "CC[CH]NS(=O)(=O)c1cccc(SC)c1 + hydrogen atom, [H]", "enthalpy_of_homolysis_kj_per_mol": 397.7}
{"bond": "N-H", "radicals_formed": "CCC[N]S(=O)(=O)c1cccc(SC)c1 + hydrogen atom, [H]", "enthalpy_of_homolysis_kj_per_mol": 428.2}
{"bond": "C-H", "radicals_formed": "CCCNS(=O)(=O)c1[c]ccc(SC)c1 + hydrogen atom, [H]", "enthalpy_of_homolysis_kj_per_mol": 480.8}
{"bond": "C-H", "radicals_formed": "CCCNS(=O)(=O)c1c[c]cc(SC)c1 + hydrogen atom, [H]", "enthalpy_of_homolysis_kj_per_mol": 472.9}
{"bond": "C-H", "radicals_formed": "CCCNS(=O)(=O)c1cc[c]c(SC)c1 + hydrogen atom, [H]", "enthalpy_of_homolysis_kj_per_mol": 475.4}
{"bond": "C-H", "radicals_formed": "[CH2]Sc1cccc(S(=O)(=O)NCCC)c1 + hydrogen atom, [H]", "enthalpy_of_homolysis_kj_per_mol": 396.1}
{"bond": "C-H", "radicals_formed": "CCCNS(=O)(=O)c1[c]c(SC)ccc1 + hydrogen atom, [H]", "enthalpy_of_homolysis_kj_per_mol": 475.3}

**COC(=O)CCCCCC(C)(C)C**

{"bond": "C-O", "radicals_formed": "methyl radical, [CH3] + CC(C)(C)CCCCCC([O])=O", "enthalpy_of_homolysis_kj_per_mol": 365.9}
{"bond": "C-O", "radicals_formed": "methoxy radical, C[O] + CC(C)(C)CCCCC[C]=O", "enthalpy_of_homolysis_kj_per_mol": 419.7}
{"bond": "C-C", "radicals_formed": "CO[C]=O + [CH2]CCCCC(C)(C)C", "enthalpy_of_homolysis_kj_per_mol": 393.6}
{"bond": "C-C", "radicals_formed": "[CH2]C(=O)OC + [CH2]CCCC(C)(C)C", "enthalpy_of_homolysis_kj_per_mol": 360.3}
{"bond": "C-C", "radicals_formed": "[CH2]CC(=O)OC + [CH2]CCC(C)(C)C", "enthalpy_of_homolysis_kj_per_mol": 374.4}
{"bond": "C-C", "radicals_formed": "[CH2]CCC(=O)OC + [CH2]CC(C)(C)C", "enthalpy_of_homolysis_kj_per_mol": 371.5}
{"bond": "C-C", "radicals_formed": "[CH2]CCCC(=O)OC + [CH2]C(C)(C)C", "enthalpy_of_homolysis_kj_per_mol": 371.5}
{"bond": "C-C", "radicals_formed": "[CH2]CCCCC(=O)OC + tert-butyl radical, C[C](C)C", "enthalpy_of_homolysis_kj_per_mol": 359.3}
{"bond": "C-C", "radicals_formed": "COC(=O)CCCCC[C](C)C + methyl radical, [CH3]", "enthalpy_of_homolysis_kj_per_mol": 364.2}
{"bond": "C-H", "radicals_formed": "[CH2]OC(=O)CCCCCC(C)(C)C + hydrogen atom, [H]", "enthalpy_of_homolysis_kj_per_mol": 417.8}
{"bond": "C-H", "radicals_formed": "COC(=O)[CH]CCCCC(C)(C)C + hydrogen atom, [H]", "enthalpy_of_homolysis_kj_per_mol": 393.2}
{"bond": "C-H", "radicals_formed": "COC(=O)C[CH]CCCC(C)(C)C + hydrogen atom, [H]", "enthalpy_of_homolysis_kj_per_mol": 415.4}
{"bond": "C-H", "radicals_formed": "COC(=O)CC[CH]CCC(C)(C)C + hydrogen atom, [H]", "enthalpy_of_homolysis_kj_per_mol": 415.8}
{"bond": "C-H", "radicals_formed": "COC(=O)CCC[CH]CC(C)(C)C + hydrogen atom, [H]", "enthalpy_of_homolysis_kj_per_mol": 412.4}
{"bond": "C-H", "radicals_formed": "COC(=O)CCCC[CH]C(C)(C)C + hydrogen atom, [H]", "enthalpy_of_homolysis_kj_per_mol": 416.0}
{"bond": "C-H", "radicals_formed": "[CH2]C(C)(C)CCCCCC(=O)OC + hydrogen atom, [H]", "enthalpy_of_homolysis_kj_per_mol": 426.6}

**O=[N+]([O-])c1csc(F)n1**

{"bond": "C-F", "radicals_formed": "O=[N+]([O-])c1cs[c]n1 + fluorine atom, [F]", "enthalpy_of_homolysis_kj_per_mol": 515.9}
{"bond": "C-H", "radicals_formed": "O=[N+]([O-])c1[c]sc(F)n1 + hydrogen atom, [H]", "enthalpy_of_homolysis_kj_per_mol": 507.1}
{"bond": "C-N", "radicals_formed": "O=[N+][O-] + Fc1n[c]cs1", "enthalpy_of_homolysis_kj_per_mol": 294.2}

**CC(=O)CC(O)Oc1ccccc1**

{"bond": "C-C", "radicals_formed": "methyl radical, [CH3] + O=[C]CC(O)Oc1ccccc1", "enthalpy_of_homolysis_kj_per_mol": 362.1}
{"bond": "C-C", "radicals_formed": "acetyl radical, C[C]=O + [CH2]C(O)Oc1ccccc1", "enthalpy_of_homolysis_kj_per_mol": 362.7}
{"bond": "C-C", "radicals_formed": "[CH2]C(C)=O + O[CH]Oc1ccccc1", "enthalpy_of_homolysis_kj_per_mol": 359.2}
{"bond": "C-O", "radicals_formed": "CC(=O)C[CH]Oc1ccccc1 + hydroxyl radical, [OH]", "enthalpy_of_homolysis_kj_per_mol": 422.6}
{"bond": "C-O", "radicals_formed": "CC(=O)C[CH]O + phenoxy radical, [O]c1ccccc1", "enthalpy_of_homolysis_kj_per_mol": 293.5}
{"bond": "C-O", "radicals_formed": "CC(=O)CC([O])O + phenyl radical, [c]1ccccc1", "enthalpy_of_homolysis_kj_per_mol": 429.8}
{"bond": "C-H", "radicals_formed": "[CH2]C(=O)CC(O)Oc1ccccc1 + hydrogen atom, [H]", "enthalpy_of_homolysis_kj_per_mol": 402.7}
{"bond": "C-H", "radicals_formed": "CC(=O)[CH]C(O)Oc1ccccc1 + hydrogen atom, [H]", "enthalpy_of_homolysis_kj_per_mol": 402.0}
{"bond": "C-H", "radicals_formed": "CC(=O)C[C](O)Oc1ccccc1 + hydrogen atom, [H]", "enthalpy_of_homolysis_kj_per_mol": 401.1}
{"bond": "O-H", "radicals_formed": "CC(=O)CC([O])Oc1ccccc1 + hydrogen atom, [H]", "enthalpy_of_homolysis_kj_per_mol": 454.8}
{"bond": "C-H", "radicals_formed": "CC(=O)CC(O)Oc1[c]cccc1 + hydrogen atom, [H]", "enthalpy_of_homolysis_kj_per_mol": 474.2}
{"bond": "C-H", "radicals_formed": "CC(=O)CC(O)Oc1c[c]ccc1 + hydrogen atom, [H]", "enthalpy_of_homolysis_kj_per_mol": 470.5}
{"bond": "C-H", "radicals_formed": "CC(=O)CC(O)Oc1cc[c]cc1 + hydrogen atom, [H]", "enthalpy_of_homolysis_kj_per_mol": 475.2}

**c1ccc(-c2ccc(C3CO3)[nH]2)cc1**

{"bond": "C-C", "radicals_formed": "phenyl radical, [c]1ccccc1 + [c]1ccc(C2CO2)[nH]1", "enthalpy_of_homolysis_kj_per_mol": 529.9}
{"bond": "C-C", "radicals_formed": "[c]1ccc(-c2ccccc2)[nH]1 + [CH]1CO1", "enthalpy_of_homolysis_kj_per_mol": 494.0}
{"bond": "C-H", "radicals_formed": "[c]1ccc(-c2ccc(C3CO3)[nH]2)cc1 + hydrogen atom, [H]", "enthalpy_of_homolysis_kj_per_mol": 473.0}
{"bond": "C-H", "radicals_formed": "[c]1cccc(-c2ccc(C3CO3)[nH]2)c1 + hydrogen atom, [H]", "enthalpy_of_homolysis_kj_per_mol": 471.0}
{"bond": "C-H", "radicals_formed": "[c]1ccccc1-c1ccc(C2CO2)[nH]1 + hydrogen atom, [H]", "enthalpy_of_homolysis_kj_per_mol": 467.3}
{"bond": "C-H", "radicals_formed": "[c]1cc(C2CO2)[nH]c1-c1ccccc1 + hydrogen atom, [H]", "enthalpy_of_homolysis_kj_per_mol": 498.3}
{"bond": "C-H", "radicals_formed": "[c]1cc(-c2ccccc2)[nH]c1C1CO1 + hydrogen atom, [H]", "enthalpy_of_homolysis_kj_per_mol": 500.1}
{"bond": "C-H", "radicals_formed": "c1ccc(-c2ccc([C]3CO3)[nH]2)cc1 + hydrogen atom, [H]", "enthalpy_of_homolysis_kj_per_mol": 405.3}
{"bond": "C-H", "radicals_formed": "[CH]1OC1c1ccc(-c2ccccc2)[nH]1 + hydrogen atom, [H]", "enthalpy_of_homolysis_kj_per_mol": 431.2}
{"bond": "N-H", "radicals_formed": "C1=C(c2ccccc2)[N]C(C2CO2)=C1 + hydrogen atom, [H]", "enthalpy_of_homolysis_kj_per_mol": 361.3}

**CC(C)CC=Cc1cccc([N+](=O)[O-])c1**

{"bond": "C-C", "radicals_formed": "methyl radical, [CH3] + C[CH]CC=Cc1cccc([N+](=O)[O-])c1", "enthalpy_of_homolysis_kj_per_mol": 372.4}
{"bond": "C-C", "radicals_formed": "isopropyl radical, C[CH]C + [CH2]C=Cc1cccc([N+](=O)[O-])c1", "enthalpy_of_homolysis_kj_per_mol": 291.5}
{"bond": "C-C", "radicals_formed": "[CH2]C(C)C + [CH]=Cc1cccc([N+](=O)[O-])c1", "enthalpy_of_homolysis_kj_per_mol": 426.4}
{"bond": "C-C", "radicals_formed": "[CH]=CCC(C)C + O=[N+]([O-])c1c[c]ccc1", "enthalpy_of_homolysis_kj_per_mol": 493.7}
{"bond": "C-H", "radicals_formed": "[CH2]C(C)CC=Cc1cccc([N+](=O)[O-])c1 + hydrogen atom, [H]", "enthalpy_of_homolysis_kj_per_mol": 425.7}
{"bond": "C-H", "radicals_formed": "C[C](C)CC=Cc1cccc([N+](=O)[O-])c1 + hydrogen atom, [H]", "enthalpy_of_homolysis_kj_per_mol": 406.9}
{"bond": "C-H", "radicals_formed": "CC(C)[CH]C=Cc1cccc([N+](=O)[O-])c1 + hydrogen atom, [H]", "enthalpy_of_homolysis_kj_per_mol": 341.9}
{"bond": "C-H", "radicals_formed": "CC(C)C[C]=Cc1cccc([N+](=O)[O-])c1 + hydrogen atom, [H]", "enthalpy_of_homolysis_kj_per_mol": 450.8}
{"bond": "C-H", "radicals_formed": "CC(C)CC=[C]c1cccc([N+](=O)[O-])c1 + hydrogen atom, [H]", "enthalpy_of_homolysis_kj_per_mol": 437.1}
{"bond": "C-H", "radicals_formed": "CC(C)CC=Cc1[c]ccc([N+](=O)[O-])c1 + hydrogen atom, [H]", "enthalpy_of_homolysis_kj_per_mol": 471.4}
{"bond": "C-H", "radicals_formed": "CC(C)CC=Cc1c[c]cc([N+](=O)[O-])c1 + hydrogen atom, [H]", "enthalpy_of_homolysis_kj_per_mol": 474.4}
{"bond": "C-H", "radicals_formed": "CC(C)CC=Cc1cc[c]c([N+](=O)[O-])c1 + hydrogen atom, [H]", "enthalpy_of_homolysis_kj_per_mol": 484.8}
{"bond": "C-H", "radicals_formed": "CC(C)CC=Cc1[c]c([N+](=O)[O-])ccc1 + hydrogen atom, [H]", "enthalpy_of_homolysis_kj_per_mol": 479.9}
{"bond": "C-N", "radicals_formed": "CC(C)CC=Cc1c[c]ccc1 + O=[N+][O-]", "enthalpy_of_homolysis_kj_per_mol": 308.7}